Heats of reaction, calculated (isolated molecules, 298.15 K, machine-learned potential, ±0.03 eV)

reaction: type | reaction enthalpy (eV)
O=CN1CCC(C(F)(F)F)CC1=O + chlorine (ClCl) = O=CN1C(=O)CC(C(F)(F)F)CC1Cl + hydrogen chloride (Cl): chlorination of a saturated carbon | -1.291
O=CN1CCC(Cl)CC1=O = O=CN1CC=CCC1=O + hydrogen chloride (Cl): loss of hydrogen chloride | 0.614